Effects of one substituent (computed, isolated molecules, 298.15 K, machine-learned potential, ±0.02 eV)

Bond dissociation enthalpy:

substituent	molecule	product	bond dissociation enthalpy (eV)
hydroxymethyl	OCCC(Br)CF	OCC[C](Br)CF + [H]	4.184
H	CC(Br)CF	C[C](Br)CF + [H]	4.256
methyl	CCC(Br)CF	CC[C](Br)CF + [H]	4.272
propargyl	C#CCCC(Br)CF	C#CCC[C](Br)CF + [H]	4.278
trifluoromethoxy	FCC(Br)COC(F)(F)F	FC[C](Br)COC(F)(F)F + [H]	4.295
hydroxy	OCC(Br)CF	OC[C](Br)CF + [H]	4.336

Proton affinity:

substituent	molecule	product	proton affinity (eV)
nitro	CSCNC(=O)NC[N+](=O)[O-]	CSCNC(=[OH+])NC[N+](=O)[O-]	9.102
cyano	CSCNC(=O)NCC#N	CSCNC(=[OH+])NCC#N	9.104
trifluoromethyl	CSCNC(=O)NCC(F)(F)F	CSCNC(=[OH+])NCC(F)(F)F	9.240
fluoro	CSCNC(=O)NCF	CSCNC(=[OH+])NCF	9.245
bromo	CSCNC(=O)NCBr	CSCNC(=[OH+])NCBr	9.351
methylsulfonyl	CSCNC(=O)NCS(C)(=O)=O	CSCNC(=[OH+])NCS(C)(=O)=O	9.362
chloro	CSCNC(=O)NCCl	CSCNC(=[OH+])NCCl	9.373
mercapto	CSCNC(=O)NCS	CSCNC(=[OH+])NCS	9.444
hydroxy	CSCNC(=O)NCO	CSCNC(=[OH+])NCO	9.450
formyl	CSCNC(=O)NCC=O	CSCNC(=[OH+])NCC=O	9.531
carboxy	CSCNC(=O)NCC(=O)O	CSCNC(=[OH+])NCC(=O)O	9.533
methoxy	COCNC(=O)NCSC	COCNC(=[OH+])NCSC	9.537
H	CNC(=O)NCSC	CNC(=[OH+])NCSC	9.545
ethynyl	C#CCNC(=O)NCSC	C#CCNC(=[OH+])NCSC	9.549
acetamido	CSCNC(=O)NCNC(C)=O	CSCNC(=[OH+])NCNC(C)=O	9.584
acetoxy	CSCNC(=O)NCOC(C)=O	CSCNC(=[OH+])NCOC(C)=O	9.584
methyl	CCNC(=O)NCSC	CCNC(=[OH+])NCSC	9.628
methylthio	CSCNC(=O)NCSC	CSCNC(=[OH+])NCSC	9.641
ethyl	CCCNC(=O)NCSC	CCCNC(=[OH+])NCSC	9.651
isopropyl	CSCNC(=O)NCC(C)C	CSCNC(=[OH+])NCC(C)C	9.661
methoxycarbonyl	COC(=O)CNC(=O)NCSC	COC(=O)CNC(=[OH+])NCSC	9.679
cyclopropyl	CSCNC(=O)NCC1CC1	CSCNC(=[OH+])NCC1CC1	9.686
acetyl	CSCNC(=O)NCC(C)=O	CSCNC(=[OH+])NCC(C)=O	9.690
vinyl	C=CCNC(=O)NCSC	C=CCNC(=[OH+])NCSC	9.691
tert-butyl	CSCNC(=O)NCC(C)(C)C	CSCNC(=[OH+])NCC(C)(C)C	9.691
phenyl	CSCNC(=O)NCc1ccccc1	CSCNC(=[OH+])NCc1ccccc1	9.696
benzyl	CSCNC(=O)NCCc1ccccc1	CSCNC(=[OH+])NCCc1ccccc1	9.773
amino	CSCNC(=O)NCN	CSCNC(=[OH+])NCN	9.795
carbamoyl	CSCNC(=O)NCC(N)=O	CSCNC(=[OH+])NCC(N)=O	9.795
hydroxymethyl	CSCNC(=O)NCCO	CSCNC(=[OH+])NCCO	9.827